Electron affinities of radicals (calculated, isolated molecules, 298.15 K, machine-learned potential, ±2 kJ/mol)

radical,anion,electron affinity (kJ/mol)
COC1C[N]C1P(C)C,COC1C[N-]C1P(C)C,104.6
[NH]C(=O)CNC(=O)c1cccc(C=O)c1,[NH-]C(=O)CNC(=O)c1cccc(C=O)c1,353.8
NC(=O)[CH]NC(=O)c1cccc(C=O)c1,NC(=O)[CH-]NC(=O)c1cccc(C=O)c1,187.2
NC(=O)C[N]C(=O)c1cccc(C=O)c1,NC(=O)C[N-]C(=O)c1cccc(C=O)c1,361.7
CC(C)COC(=O)[CH]CO,CC(C)COC(=O)[CH-]CO,194.7
CC(C)COC(=O)CC[O],CC(C)COC(=O)CC[O-],220.9